# Computed conformers of O=C(O)C1([C@@H](F)CO)CCCC1 (isolated molecules, atoms numbered as in the SMILES, hydrogens last, from a machine-learned potential, ±0.1 kcal/mol)

conformer: shape, ΔE (kcal/mol)
1: O1-C2-O3-H13 1°; O1-C2-C4-C5 134°; C2-C4-C5-F6 176°; C4-C5-C7-O8 179°; C5-C7-O8-H17 57°, 0.00
2: O1-C2-O3-H13 0°; O1-C2-C4-C5 133°; C2-C4-C5-F6 177°; C4-C5-C7-O8 178°; C5-C7-O8-H17 57°, 0.41
3: O1-C2-O3-H13 1°; O1-C2-C4-C5 -38°; C2-C4-C5-F6 170°; C4-C5-C7-O8 52°; C5-C7-O8-H17 59°, 1.39
4: O1-C2-O3-H13 -1°; O1-C2-C4-C5 112°; C2-C4-C5-F6 -60°; C4-C5-C7-O8 172°; C5-C7-O8-H17 60°, 1.72
5: O1-C2-O3-H13 -1°; O1-C2-C4-C5 -16°; C2-C4-C5-F6 170°; C4-C5-C7-O8 170°; C5-C7-O8-H17 -71°, 1.85